Heats of reaction (computed, isolated molecules, 298.15 K, machine-learned potential, ±0.03 eV):

reaction: reaction enthalpy (eV); ΔG (eV)
CSCNC(=O)C(N)SC + C (methane) = CSCN + CSCNC(C)=O: 0.275; 0.103
CSCNC(=O)C(N)SC + ClCl (chlorine) = CSCNC(=O)C(N)(Cl)SC + Cl (hydrogen chloride): -1.235; -1.204
CSCNC(=O)C(N)[N+](=O)[O-] + O (water) = CSCN + NC(C(=O)O)[N+](=O)[O-]: 0.391; 0.292
CSCNC(=O)C(N)[N+](=O)[O-] + 3 [H][H] (hydrogen) = CSCNC(=O)C(N)N + 2 O (water): -4.694; -4.561
CSCNC(=O)CN + C (methane) = CCN (ethylamine) + CSCNC=O: 0.462; 0.368
CSCNC(=O)CN + OO (hydrogen peroxide) = CS(=O)CNC(=O)CN + O (water): -2.291; -2.217
C[Si](C)(C)C(N)C(=O)NCOc1ccccc1 + C (methane) = CC(=O)NCOc1ccccc1 + C[Si](C)(C)CN: 0.495; 0.283
C[Si](C)(C)C(N)C(=O)NCOc1ccccc1 + ClCl (chlorine) = C[Si](C)(C)C(N)C(=O)NCOc1ccccc1Cl + Cl (hydrogen chloride): -1.161; -1.131
C[Si](C)(C)CNC(=O)C(N)C(F)(F)F + ClCl (chlorine) = C[Si](C)(CCl)CNC(=O)C(N)C(F)(F)F + Cl (hydrogen chloride): -1.121; -1.079
C[Si](C)(C)CNC(=O)C(N)C(F)(F)F + C (methane) = CC(N)C(=O)NC[Si](C)(C)C + FC(F)F (fluoroform): 0.214; 0.110
Cc1ccc(C(N)C(=O)NCP(C)C)cc1 + O (water) = CP(C)CN + Cc1ccc(C(N)C(=O)O)cc1: 0.450; 0.348
Cc1ccc(C(N)C(=O)NCP(C)C)cc1 + ClCl (chlorine) = Cc1ccc(C(N)C(=O)NCP(C)C)cc1Cl + Cl (hydrogen chloride): -1.301; -1.250
Cc1ccc(CNC(=O)C(C)N)cc1 + ClCl (chlorine) = Cc1ccc(CNC(=O)C(C)N)cc1Cl + Cl (hydrogen chloride): -1.322; -1.264
Cc1ccc(CNC(=O)C(C)N)cc1 + O (water) = CC(N)C(=O)O (alanine) + Cc1ccc(CN)cc1: 0.381; 0.267
Cc1ccc(CNC(=O)C(N)Br)cc1 + O[N+](=O)[O-] (nitric acid) = Cc1ccc(CNC(=O)C(N)Br)cc1[N+](=O)[O-] + O (water): -1.248; -1.131
Cc1ccc(CNC(=O)C(N)Br)cc1 + N (ammonia) = Cc1ccc(CNC(=O)C(N)N)cc1 + Br (hydrogen bromide): 0.111; 0.134